**Calculated reaction enthalpies from bond strengths (isolated molecules, 298.15 K, bond dissociation enthalpies in kJ/mol, ±2 kJ/mol)**

CCc1ccc(OC)[nH]1 + hydrogen fluoride (F) -> fluoromethane (CF) + CCc1ccc(O)[nH]1
Broken: C-O in CCc1ccc(OC)[nH]1 186, F-H in hydrogen fluoride (F) 570
Formed: C-F in fluoromethane (CF) 461, O-H in CCc1ccc(O)[nH]1 275
ΔH = 756 - 736 = 20 kJ/mol

CN(C)c1ccc(Br)[nH]1 + chloromethane (CCl) -> methane (C) + CN(C)c1[nH]c(Br)cc1Cl
Broken: H-C in CN(C)c1ccc(Br)[nH]1 500, C-Cl in chloromethane (CCl) 350
Formed: H-C in methane (C) 438, C-Cl in CN(C)c1[nH]c(Br)cc1Cl 423
ΔH = 850 - 861 = -11 kJ/mol